Computed forces (±0.009 eV/Å), one bond to hydrogen stretched or pressed. Atoms in the order of the SMILES, hydrogens last

molecule	bond	relaxed length (Å)	length (Å)	force on H, away from its neighbour (eV/Å)	energy above the relaxed shape (eV)
O[C@@H](/C=C/C(F)(F)F)c1ccncc1	C11–H20	1.081	0.995	3.919	0.157
C=CCCOCOCCO	C4–H16	1.094	1.421	-4.294	0.960